Calculated enthalpies of isomers (gas phase, 298.15 K)

**C12H20N2OSi (±0.7 kcal/mol)**

isomer                          enthalpy above the lowest of these (kcal/mol)
CO/C(Cc1ccncc1)=N/C[Si](C)(C)C  21.3
C[Si](C)(C)CC(=N)OCc1ccc(N)cc1  3.2
C[Si](C)(C)CN(C=O)Cc1ccc(N)cc1  0.0

**C15H29ClN2 (±0.3 kcal/mol)**

isomer                                                   enthalpy above the lowest of these (kcal/mol)
CC(C)C[C@@H](C)[C@@]1(Cl)NC[C@@H]2C[C@@H](C)CC[C@@H]2N1  9.4
CC(C)C[C@@H](C)[C@]1(Cl)NC[C@@H]2C[C@@H](C)CC[C@@H]2N1   6.3
CC(C)C[C@@H](C)[C@@]1(Cl)NC[C@H]2C[C@@H](C)CC[C@H]2N1    5.1
CC(C)C[C@@H](C)[C@@]1(Cl)NC[C@@H]2C[C@@H](C)CC[C@H]2N1   0.0

**C8H8N2O2Si (±0.6 kcal/mol)**

isomer                            enthalpy above the lowest of these (kcal/mol)
N#CC[SiH2]c1ccc([N+](=O)[O-])cc1  85.1
N#C[SiH2]Cc1ccc([N+](=O)[O-])cc1  79.8
N#Cc1ccc(N([SiH3])C(=O)O)cc1      0.0

**C7H6ClNO2 (±0.2 kcal/mol)**

isomer                           enthalpy above the lowest of these (kcal/mol)
C#C[C@@H]1C(=O)NC(=O)[C@@H]1CCl  1.5
C#C[C@@H]1C(=O)NC(=O)[C@H]1CCl   0.0

**C6H8F5NO (±0.6 kcal/mol)**

isomer                             enthalpy above the lowest of these (kcal/mol)
CN(/C=C/C(F)F)COC(F)(F)F           23.5
CO/C(CC(F)F)=N/CC(F)(F)F           15.7
N[C@@]1(C(F)(F)F)CO[C@H](C(F)F)C1  9.7
FC(F)[C@@]1(OC(F)(F)F)CCCN1        7.0
CN(CC(F)F)C(=O)CC(F)(F)F           0.5
CN(CC(F)(F)F)C(=O)CC(F)F           0.0

**C7H9FO3 (±0.2 kcal/mol)**

isomer                     enthalpy above the lowest of these (kcal/mol)
C=C[C@@H](F)O/C=C/OC(C)=O  1.3
C=C[C@@H](F)O/C=C\OC(C)=O  0.0

**C5H4BrNO2 (±0.19 kcal/mol)**

isomer               enthalpy above the lowest of these (kcal/mol)
N#C/C(O)=C\C(=O)CBr  9.1
N#C/C(O)=C/C(=O)CBr  0.0

**C10H16N4O2 (±0.3 kcal/mol)**

isomer                                         enthalpy above the lowest of these (kcal/mol)
NC(=O)[C@@H]1CCC[C@@H]([C@@H](O)c2cnn[nH]2)C1  2.1
NC(=O)[C@@H]1CCC[C@H]([C@@H](O)c2cnn[nH]2)C1   2.0
NC(=O)[C@@H]1CCC[C@H]([C@H](O)c2cnn[nH]2)C1    1.5
NC(=O)[C@@H]1CCC[C@@H]([C@H](O)c2cnn[nH]2)C1   0.0